Conformers, calculated (isolated molecules, atoms numbered as in the SMILES, hydrogens last, machine-learned potential, ±0.1 kcal/mol)

C=C(C)/C=C(\O)CBr:

conformer: shape, relative energy (kcal/mol)
1: C1-C2-C4-C5 -43°; C4-C5-O6-H15 -5°; C4-C5-C7-Br8 107°, 0.00
2: C1-C2-C4-C5 -45°; C4-C5-O6-H15 0°; C4-C5-C7-Br8 -111°, 0.07
3: C1-C2-C4-C5 179°; C4-C5-O6-H15 156°; C4-C5-C7-Br8 -126°, 0.08
4: C1-C2-C4-C5 180°; C4-C5-O6-H15 4°; C4-C5-C7-Br8 -109°, 1.15
5: C1-C2-C4-C5 9°; C4-C5-O6-H15 160°; C4-C5-C7-Br8 -128°, 1.18

CC[C@H](Cl)OC(C)=O:

1: C1-C2-C3-Cl4 -176°; C2-C3-O5-C6 -155°; C3-O5-C6-C7 -175°, 0.00
2: C1-C2-C3-Cl4 -65°; C2-C3-O5-C6 -92°; C3-O5-C6-C7 -177°, 1.22
3: C1-C2-C3-Cl4 176°; C2-C3-O5-C6 58°; C3-O5-C6-C7 179°, 3.29
4: C1-C2-C3-Cl4 -68°; C2-C3-O5-C6 61°; C3-O5-C6-C7 178°, 3.37
5: C1-C2-C3-Cl4 -176°; C2-C3-O5-C6 -161°; C3-O5-C6-C7 5°, 5.87

C#CC/C=N/CC(C)(C)C:

1: C2-C3-C4-N5 126°; C4-N5-C6-C7 122°; N5-C6-C7-C8 -60°, 0.00
2: C2-C3-C4-N5 132°; C4-N5-C6-C7 126°; N5-C6-C7-C8 -61°, 0.04
3: C2-C3-C4-N5 -129°; C4-N5-C6-C7 124°; N5-C6-C7-C8 61°, 0.13